# Isomers (computed, gas phase, 298.15 K)

## C10H12O2 (±2 kJ/mol)

isomer: enthalpy above the lowest of these (kJ/mol)
- C=CO[C@@H](/C=C/C)c1ccco1: 0
- C#CC/C=C/[C@@H](OC=C)C(C)=O: 107
- C#CC[C@@H](/C=C/C(C)=O)OC=C: 98
- C#C/C=C/[C@@H](CC(C)=O)OC=C: 95

## C12H20NO2P (±3 kJ/mol)

- CN[C@@H](O)Cc1cc(OC)ccc1P(C)C: 0
- C#C[C@@]1(P(C)C)NCCO[C@H]2OCCC[C@H]21: 200

## C14H25N3O4S2 (±1.4 kJ/mol)

- O=C(O[C@@H]1CCNCNC1)N1CC[C@@H](O)[C@@]2(CCO)SCS[C@H]12: 0
- O=C(O[C@@H]1CCNCNC1)N1CC[C@@H](O)[C@@]2(CCO)SCS[C@@H]12: 0
- O=C(O[C@@H]1CCNCNC1)N1CC[C@@H](O)[C@]2(CCO)SCS[C@@H]12: 25
- O=C(O[C@@H]1CCNCNC1)N1CC[C@H](O)[C@@]2(CCO)SCS[C@H]12: 24

## C14H16N2O3 (±3 kJ/mol)

- N/C(C=O)=C\[C@@H]1CC[C@H](OC(=O)c2ccccn2)C1: 0
- COc1cc(NO)cc([C@@H](O)c2cccc(C)c2)n1: 124
- O=C(O[C@@H]1CCCCNC1)c1cccc2nocc12: 118
- CCCOc1cocc1C(=O)c1ccnc(CN)c1: 109
- CCCc1cccc(C(=O)Nc2ccoc2)c1NO: 150